# Reaction thermochemistry (calculated, gas phase, 298.15 K, ±1.5 to 6 kJ/mol)

reaction	heat of reaction (kJ/mol)	Gibbs energy of reaction (kJ/mol)
C=Cc1cccc(C2CO2)c1 + [H][H] (hydrogen) = CCc1cccc(C2CO2)c1	-118	-82
C=Cc1cccc(C2CO2)c1 + ClCl (chlorine) = C=Cc1cccc(C2(Cl)CO2)c1 + Cl (hydrogen chloride)	-126	-121
C=Cc1cccc(C2CO2)c1 + Br (hydrogen bromide) = CC(Br)c1cccc(C2CO2)c1	-69	-23
C=Cc1cccc(C2CO2)c1 + ClCl (chlorine) = C=Cc1ccc(Cl)c(C2CO2)c1 + Cl (hydrogen chloride)	-122	-120
C=Cc1cccc(C2CO2)c1 + BrBr (bromine) = BrCC(Br)c1cccc(C2CO2)c1	-112	-62
C=Cc1cccc(C2CO2)c1 + ClCl (chlorine) = C=Cc1cccc(C2CO2)c1Cl + Cl (hydrogen chloride)	-118	-115
C=Cc1cccc(C2CO2)c1 + O (water) = CC(O)c1cccc(C2CO2)c1	-41	6
C=Cc1cccc(C2CO2)c1 + Cl (hydrogen chloride) = CC(Cl)c1cccc(C2CO2)c1	-60	-14
CSc1ccncc1C + ClCl (chlorine) = CSc1ccnc(Cl)c1C + Cl (hydrogen chloride)	-131	-127
CSc1ccncc1C + OO (hydrogen peroxide) = Cc1cnccc1S(C)=O + O (water)	-214	-206
CSc1ccncc1C + O[N+](=O)[O-] (nitric acid) = CSc1ccnc([N+](=O)[O-])c1C + O (water)	-127	-119
CSc1ccncc1C + ClCl (chlorine) = Cc1cnccc1SCCl + Cl (hydrogen chloride)	-115	-111
CSc1ccncc1C + ClCl (chlorine) = CSc1ccncc1CCl + Cl (hydrogen chloride)	-115	-111
CSc1ccncc1C + O[N+](=O)[O-] (nitric acid) = CSc1c(C)cncc1[N+](=O)[O-] + O (water)	-104	-97
CSc1ccncc1C + ClCl (chlorine) = CSc1cc(Cl)ncc1C + Cl (hydrogen chloride)	-144	-140
CCCC(C)C1CC1 + ClCl (chlorine) = CCCC(CCl)C1CC1 + Cl (hydrogen chloride)	-121	-117
CCCC(C)C1CC1 + [H][H] (hydrogen) = CCCC(C)CCC	-146	-116
CCCC(C)C1CC1 + [H][H] (hydrogen) = CCCC(C)C(C)C	-148	-115
CCCC(C)C1CC1 + C (methane) = CC (ethane) + CCC(C)C1CC1	11	8
CCCC(C)C1CC1 + ClCl (chlorine) = CCC(Cl)C(C)C1CC1 + Cl (hydrogen chloride)	-133	-130
CCCC(C)C1CC1 + C (methane) = CCC1CC1 (ethylcyclopropane) + CCCC (butane)	18	10
CC(C)c1ccsn1 + O[N+](=O)[O-] (nitric acid) = CC(C)c1cc([N+](=O)[O-])sn1 + O (water)	-99	-94
CC(C)c1ccsn1 + ClCl (chlorine) = CC(CCl)c1ccsn1 + Cl (hydrogen chloride)	-120	-118
CC(C)c1ccsn1 + ClCl (chlorine) = CC(C)c1cc(Cl)sn1 + Cl (hydrogen chloride)	-106	-104
CC(C)c1ccsn1 + ClCl (chlorine) = CC(C)(Cl)c1ccsn1 + Cl (hydrogen chloride)	-132	-128
CC(C)c1ccsn1 + ClCl (chlorine) = CC(C)c1nscc1Cl + Cl (hydrogen chloride)	-113	-111
CC(C)c1ccsn1 + O[N+](=O)[O-] (nitric acid) = CC(C)c1nscc1[N+](=O)[O-] + O (water)	-110	-102
CC(C)c1ccsn1 + C (methane) = CC (ethane) + CCc1ccsn1	17	12
CC(C)C1CCN(S(C)(=O)=O)C(=O)C1 + ClCl (chlorine) = CC(C)C1CC(=O)N(S(C)(=O)=O)CC1Cl + Cl (hydrogen chloride)	-128	-124
CC(C)C1CCN(S(C)(=O)=O)C(=O)C1 + C (methane) = CC (ethane) + CCC1CCN(S(C)(=O)=O)C(=O)C1	14	10
CC(C)C1CCN(S(C)(=O)=O)C(=O)C1 + C (methane) = CC1CCN(S(C)(=O)=O)C(=O)C1 + CCC (propane)	13	5
CC(C)C1CCN(S(C)(=O)=O)C(=O)C1 + ClCl (chlorine) = CC(C)C1(Cl)CCN(S(C)(=O)=O)C(=O)C1 + Cl (hydrogen chloride)	-136	-131
COCC1COC1=O + ClCl (chlorine) = COC(Cl)C1COC1=O + Cl (hydrogen chloride)	-141	-138
COCC1COC1=O + C (methane) = CC1COC1=O + COC (dimethyl ether)	22	16
COCC1COC1=O + ClCl (chlorine) = COCC1(Cl)COC1=O + Cl (hydrogen chloride)	-113	-111
SC1CC1 (mercaptocyclopropane) + [H][H] (hydrogen) = CCCS	-154	-122
SC1CC1 (mercaptocyclopropane) + [H][H] (hydrogen) = CC(C)S	-161	-129
SC1CC1 (mercaptocyclopropane) + ClCl (chlorine) = SC1(Cl)CC1 + Cl (hydrogen chloride)	-116	-113
SC1CC1 (mercaptocyclopropane) + ClCl (chlorine) = SC1CC1Cl + Cl (hydrogen chloride)	-116	-115
O=[N+]([O-])CC(=S)OCc1cccs1 + 3 [H][H] (hydrogen) = NCC(=S)OCc1cccs1 + 2 O (water)	-453	-440
O=[N+]([O-])CC(=S)OCc1cccs1 + C (methane) = CC[N+](=O)[O-] + S=COCc1cccs1	11	-1
O=[N+]([O-])CC(=S)OCc1cccs1 + O[N+](=O)[O-] (nitric acid) = O=[N+]([O-])CC(=S)OCc1cc([N+](=O)[O-])cs1 + O (water)	-118	-110
O=[N+]([O-])CC(=S)OCc1cccs1 + ClCl (chlorine) = O=[N+]([O-])CC(=S)OC(Cl)c1cccs1 + Cl (hydrogen chloride)	-114	-112
O=[N+]([O-])CC(=S)OCc1cccs1 + C (methane) = CC(=S)OCc1cccs1 + C[N+](=O)[O-] (nitromethane)	-8	-21
O=[N+]([O-])CC(=S)OCc1cccs1 + ClCl (chlorine) = O=[N+]([O-])CC(=S)OCc1sccc1Cl + Cl (hydrogen chloride)	-117	-113
O=[N+]([O-])CC(=S)OCc1cccs1 + O[N+](=O)[O-] (nitric acid) = O=[N+]([O-])CC(=S)OCc1ccc([N+](=O)[O-])s1 + O (water)	-106	-100
O=[N+]([O-])CC(=S)OCc1cccs1 + ClCl (chlorine) = O=[N+]([O-])C(Cl)C(=S)OCc1cccs1 + Cl (hydrogen chloride)	-89	-87
OC1CCCCC1C(F)(F)F + ClCl (chlorine) = OC1CCCCC1(Cl)C(F)(F)F + Cl (hydrogen chloride)	-111	-106
OC1CCCCC1C(F)(F)F + ClCl (chlorine) = OC1CCCC(Cl)C1C(F)(F)F + Cl (hydrogen chloride)	-116	-113
OC1CCCCC1C(F)(F)F = FC(F)(F)C1=CCCCC1 + O (water)	44	-6
OC1CCCCC1C(F)(F)F = O=C1CCCCC1C(F)(F)F + [H][H] (hydrogen)	76	39
OC1CCCCC1C(F)(F)F + C (methane) = CC1CCCCC1O + FC(F)F (fluoroform)	37	28
OC1CCCCC1C(F)(F)F = FC(F)(F)C1C=CCCC1 + O (water)	43	-6
O=C(Nc1cc2ncccc2cn1)C1CCCc2ncncc2C1 + ClCl (chlorine) = O=C(Nc1cc2ncccc2c(Cl)n1)C1CCCc2ncncc2C1 + Cl (hydrogen chloride)	-129	-126
O=C(Nc1cc2ncccc2cn1)C1CCCc2ncncc2C1 + O[N+](=O)[O-] (nitric acid) = O=C(Nc1cc2ncccc2cn1)C1CCCc2nc([N+](=O)[O-])ncc2C1 + O (water)	-108	-102
O=C(Nc1cc2ncccc2cn1)C1CCCc2ncncc2C1 + O[N+](=O)[O-] (nitric acid) = O=C(Nc1cc2ncccc2cn1)C1CCCc2ncnc([N+](=O)[O-])c2C1 + O (water)	-113	-105
O=C(Nc1cc2ncccc2cn1)C1CCCc2ncncc2C1 + ClCl (chlorine) = O=C(Nc1cc2ncccc2cn1)C1CCC(Cl)c2ncncc2C1 + Cl (hydrogen chloride)	-118	-115
O=C(Nc1cc2ncccc2cn1)C1CCCc2ncncc2C1 + C (methane) = CC1CCCc2ncncc2C1 + O=CNc1cc2ncccc2cn1	35	21
O=C(Nc1cc2ncccc2cn1)C1CCCc2ncncc2C1 + ClCl (chlorine) = O=C(Nc1cc2ncccc2cn1)C1(Cl)CCCc2ncncc2C1 + Cl (hydrogen chloride)	-124	-119
O=C(Nc1cc2ncccc2cn1)C1CCCc2ncncc2C1 + O (water) = Nc1cc2ncccc2cn1 + O=C(O)C1CCCc2ncncc2C1	8	-1
O=C(Nc1cc2ncccc2cn1)C1CCCc2ncncc2C1 + ClCl (chlorine) = O=C(Nc1cc2ncccc2cn1)C1CCCc2nc(Cl)ncc2C1 + Cl (hydrogen chloride)	-126	-123
NC1COC1=O + ClCl (chlorine) = NC1C(=O)OC1Cl + Cl (hydrogen chloride)	-126	-124
NC1COC1=O + ClCl (chlorine) = NC1(Cl)COC1=O + Cl (hydrogen chloride)	-128	-125
O=C(O)C1CCN(c2ccccc2)CC1 + ClCl (chlorine) = O=C(O)C1(Cl)CCN(c2ccccc2)CC1 + Cl (hydrogen chloride)	-119	-114
O=C(O)C1CCN(c2ccccc2)CC1 + O[N+](=O)[O-] (nitric acid) = O=C(O)C1CCN(c2cccc([N+](=O)[O-])c2)CC1 + O (water)	-115	-110
O=C(O)C1CCN(c2ccccc2)CC1 + CO (methanol) = COC(=O)C1CCN(c2ccccc2)CC1 + O (water)	-21	-15
O=C(O)C1CCN(c2ccccc2)CC1 + O[N+](=O)[O-] (nitric acid) = O=C(O)C1CCN(c2ccc([N+](=O)[O-])cc2)CC1 + O (water)	-134	-127
O=C(O)C1CCN(c2ccccc2)CC1 + C (methane) = CC1CCN(c2ccccc2)CC1 + O=CO (formic acid)	36	28
O=C(O)C1CCN(c2ccccc2)CC1 + CN (methylamine) = CNC(=O)C1CCN(c2ccccc2)CC1 + O (water)	-26	-23
O=C(O)C1CCN(c2ccccc2)CC1 = c1ccc(N2CCCCC2)cc1 + O=C=O (carbon dioxide)	-23	-68
O=C(O)C1CCN(c2ccccc2)CC1 + ClCl (chlorine) = O=C(O)C1CCN(c2ccccc2Cl)CC1 + Cl (hydrogen chloride)	-120	-116